Computed geometry (gas phase, Å, at the energy minimum)

30
C13H11N3O2S
S -1.8913 0.8936 1.1447
C 0.0552 -0.9813 1.1651
H 2.2149 -2.1815 2.2366
H -2.3804 -0.6822 -1.1888
N -0.4746 4.0175 -0.6032
C 2.0787 -4.3365 -0.3906
H -0.5257 6.1054 -0.5077
C -0.6161 3.3052 0.5280
C 1.8767 -2.6461 1.3200
C 0.2891 -2.7127 -0.5421
O -3.2882 0.7032 0.9196
H 3.3928 -4.1408 1.3150
C -1.3444 2.2111 0.1331
C 2.5298 -3.7360 0.8059
H 1.0615 5.3597 -0.2060
H 0.3794 -0.5065 2.0815
N -1.6052 2.3006 -1.1961
N -1.0742 3.4006 -1.6405
C 0.1530 5.3078 -0.7986
H 0.3930 5.3973 -1.8522
C 0.9839 -3.8377 -1.0486
C -0.8484 -2.1791 -1.2021
H -0.2220 3.6016 1.4816
H 2.6017 -5.1957 -0.7861
C 0.7449 -2.1089 0.6586
H -1.1908 -2.6498 -2.1139
O -1.3791 1.1825 2.4519
C -1.0393 -0.5000 0.4966
H 0.6355 -4.2977 -1.9637
C -1.5105 -1.0934 -0.6981
SMILES: Cn1cc(S(=O)(=O)c2ccc3ccccc3c2)nn1

37
C11H16N4O4S2
H 1.8198 -0.0419 -1.7776
O -1.5192 -0.0405 -2.0542
H -1.9537 -1.7958 -0.3885
N 4.1820 -1.9910 1.2215
H -1.8243 2.8573 -0.9909
H -1.1918 1.1723 -3.7032
S -0.7827 2.1671 1.0020
H -2.2571 -2.3050 1.9307
H -0.5658 3.9802 -0.4009
O 0.5793 2.1834 1.4721
C -1.0379 -1.7955 0.2010
H -0.0849 2.4681 -1.2305
H 1.2564 0.3908 1.0667
C -1.2651 0.4776 0.7113
H -2.6952 0.2195 -3.6625
H -0.4321 -2.6449 -0.0938
H -1.1435 -0.5788 -4.0179
C -1.3543 -1.7441 1.6995
H -0.7637 0.0657 2.7817
O -1.8090 2.7616 1.8061
C -0.2551 -0.1296 -1.5563
C -1.6330 0.2083 -3.4437
H -0.5419 -2.1848 2.2744
H -2.1929 0.5459 0.1436
C 3.1615 -1.1564 1.2295
H -2.4835 0.0091 2.4445
C 0.8630 0.0540 -2.2606
O 1.8119 -2.4406 -0.2316
C -0.3159 -0.4603 -0.0792
H 0.8508 0.2689 -3.3161
S 5.2882 -1.3348 2.1903
N 4.4234 0.0183 2.5987
C -1.5053 -0.2453 2.0471
N 0.9960 -0.4415 0.5470
C 1.9146 -1.4275 0.4294
C -0.8203 2.9384 -0.5836
N 3.2811 -0.0283 1.9939
SMILES: C=C(OC)[C@]1(NC(=O)c2nnsn2)CCC[C@H]1S(C)(=O)=O

37
C11H16N4O4S2
H 0.3092 0.9769 2.5640
C -1.6402 -2.0031 2.4291
H -1.4415 0.9818 2.7864
H -1.4510 -3.0416 2.6920
H -2.5907 -1.9121 1.9108
H -1.7219 2.8933 1.4240
S -0.3274 -1.5592 1.3302
H 3.3934 1.2821 0.8991
O 0.8931 -1.5847 2.0880
H 1.9471 2.4192 1.0117
C -0.7150 2.4862 1.3580
H 4.0671 -0.3755 -0.4426
S -2.1460 -2.0102 -5.1557
N -0.5189 -2.0434 -4.8476
O 2.0065 -0.5950 -0.4481
H 0.5449 -0.4065 -1.9187
C -1.4148 0.0371 -2.0327
H 3.3468 -1.0809 1.0372
H -0.0484 3.1996 1.8389
C -1.4406 -0.8035 -3.2788
N -0.1712 0.1946 -1.5360
H -1.6014 -1.3778 3.3162
C -0.7450 0.1213 0.9058
O -0.4609 -2.3698 0.1528
C 2.3580 1.4817 0.6786
N -2.5630 -1.0741 -3.9131
O -2.4391 0.5039 -1.5677
C 1.5924 0.6016 0.0290
H 0.4369 2.9038 -0.4875
C -0.6448 1.1135 2.0569
H 3.4083 -2.0298 -0.4689
H -1.7680 0.0654 0.5278
N -0.2885 -1.3377 -3.7891
H -1.2193 2.3652 -0.7501
C 3.2932 -1.0365 -0.0501
C -0.3436 2.2424 -0.1199
C 0.1045 0.7718 -0.2298
SMILES: C=C(OC)[C@]1(NC(=O)c2nnsn2)CCC[C@@H]1S(C)(=O)=O

29
C7H11ClN6O3S
C -2.2851 -1.3247 2.4591
H 1.5203 2.1492 -2.9824
H 1.7548 -1.0277 0.6021
O 1.6102 4.1361 -1.4759
H 2.5676 0.0079 2.4474
C -1.9133 -1.8641 -1.0314
N 0.8694 0.7031 -0.1924
H -1.1819 0.5131 -0.5441
S -0.2490 -1.4158 -1.6177
N -1.6965 -2.5021 2.5510
H -2.5739 -0.7691 3.3334
C -0.2304 0.3338 -1.0441
N -1.5311 -2.8309 1.2493
C 1.0394 1.9532 -2.0316
H -1.0706 -3.6878 1.0007
H 0.2669 -0.4627 1.3811
H -2.6513 -1.1772 -1.4371
H 2.5929 1.8492 -0.4490
C 1.8867 1.2399 -0.9964
H 1.5338 1.2749 2.3711
N 0.6888 3.3344 -1.4617
N -2.4984 -0.8824 1.1888
C 1.2124 -0.1395 0.9374
O -0.0916 1.1851 -2.1741
O -0.4315 3.5231 -1.0400
N 2.0698 0.6202 1.8186
C -2.0092 -1.8624 0.4488
Cl 2.9035 -0.0219 -1.8698
H -2.1026 -2.8549 -1.4415
SMILES: NCN1[C@H](SCc2ncn[nH]2)O[C@@H]([N+](=O)[O-])[C@@H]1Cl

34
C15H16N2O
H -0.0868 -4.5024 1.4153
H 3.3586 0.1836 0.9049
C -1.1953 2.0714 -2.5922
C 0.0235 -1.5641 3.0897
H -1.3373 -3.2165 4.5324
C -2.0277 2.9529 -3.2205
H 1.5553 2.3164 -0.3649
C 0.7903 0.5963 -2.2734
H 1.7133 0.2285 -2.7045
C 2.5187 0.5782 0.3426
C 1.5790 -0.4621 -0.2162
C -3.1014 3.2222 -2.3169
H -0.2347 -1.1297 4.0471
H -1.8840 3.3559 -4.2071
C 0.0380 1.4536 -2.9985
H -1.2934 -4.5203 3.5050
H 0.3843 1.7089 -3.9879
H -3.3693 2.3637 -0.2709
H 3.0932 2.5783 0.6280
H -0.2685 0.4825 -0.5421
H 2.1672 -1.1220 -0.8633
O -1.6979 1.7821 -1.3488
N 0.5107 0.0790 -1.0365
H -3.9438 3.8717 -2.4740
C 0.6302 -0.7821 2.1145
C 0.7069 -2.6658 0.6450
C 0.9801 -1.3191 0.8784
H 0.9622 -3.1014 -0.3128
H 0.8369 0.2597 2.3220
C -2.8546 2.4921 -1.2043
C 0.1074 -3.4561 1.6131
C 2.3777 1.8940 0.1959
C -0.2455 -2.9115 2.8506
N -0.7934 -3.7182 3.8504
SMILES: C=C[C@H](N/C=C\c1ccco1)c1ccc(N)cc1

30
C12H11N5O2
H 2.8760 1.0657 -1.2348
N -0.5226 -2.0634 2.3776
C -0.1072 -0.5108 0.6398
H 2.9912 2.7989 -1.6006
H -3.0243 0.2929 -1.5260
C 0.4585 3.0545 -2.2628
N 1.0411 -3.7478 3.0482
H 2.8309 -3.8226 2.0526
O -3.7045 0.7755 -2.0262
C 0.9935 2.0520 -1.4645
C -3.1029 1.8610 -2.5212
H -1.9354 -3.1926 4.0352
C -0.1280 -3.0967 3.1342
C 2.4332 2.0428 -1.0528
H 2.2878 -1.8680 0.5426
N -1.1692 0.9989 -1.3768
O -3.6732 2.6733 -3.1965
C -1.6510 1.9727 -2.1550
N 0.6469 0.0009 -0.2519
H -1.3372 3.7758 -3.2508
N -0.9857 -3.5057 4.1060
H 1.0984 3.8542 -2.6112
C 1.8870 -3.2977 2.1248
C 0.1165 1.0397 -1.0367
H 2.5341 2.2451 0.0131
C 0.3526 -1.6419 1.4633
C 1.6009 -2.2283 1.2905
H -1.1157 -0.1511 0.8449
C -0.8838 3.0255 -2.6217
H -0.8080 -4.4028 4.5165
SMILES: Cc1ccc(C(=O)O)nc1/N=C/c1ccnc(N)n1